Isomers of C11H15NO2, calculated (isolated molecules, 298.15 K, ±3 kJ/mol)

isomer	enthalpy above the lowest of these (kJ/mol)
C=CCC(=O)c1cc(CCCC)no1	243.3
C=CCCOCOCc1ccncc1	207.1
C=CC(Cc1ccncc1)(OC)OC	197.3
COc1ccc(/C=N/CCCO)cc1	141.6
Nc1ccc([C@H](C=O)CCCO)cc1	72.0
COCCc1cccc(NC(C)=O)c1	49.2
CC(=O)Oc1cccc(CCCN)c1	23.2
CC(=O)OCCc1cccc(CN)c1	17.3
CC(=O)OC[C@H](N)Cc1ccccc1	13.1
CC(=O)Oc1ncccc1C(C)(C)C	11.3
CC(=O)NCCc1cccc(CO)c1	9.5
CC(=O)Nc1cccc(CCCO)c1	0.0